**Calculated reaction enthalpies from bond strengths (isolated molecules, 298.15 K, bond dissociation enthalpies in kcal/mol, from a machine-learned potential, ±0.5 kcal/mol)**

Cc1ncnc(NO)n1 + ClCl → Cl + ONc1ncnc(CCl)n1: ΔH -23.9 kcal/mol
  broken: H-C in Cc1ncnc(NO)n1 94.3, Cl-Cl in ClCl 57.8
  formed: H-Cl in Cl 103.0, C-Cl in ONc1ncnc(CCl)n1 73.0